Computed heats of reaction (gas phase, 298.15 K, machine-learned potential, ±2 kJ/mol)

reaction: type; reaction enthalpy (kJ/mol); ΔG (kJ/mol)
NCC(C=O)CC1CC1 + hydrogen ([H][H]) ⇌ CC(C)CC(C=O)CN: opening of the three-membered ring with hydrogen; -152.9; -120.0
CNS(=O)(=O)CCO + chlorine (ClCl) ⇌ CNS(=O)(=O)CC(O)Cl + hydrogen chloride (Cl): chlorination of a saturated carbon; -133.4; -131.2
[N-]=[N+]=NC=CCS + methane (C) ⇌ CC=CN=[N+]=[N-] + methanethiol (CS): exchange of groups with methane; 12.9; 3.7
NCCSCN + chlorine (ClCl) ⇌ NCSCC(N)Cl + hydrogen chloride (Cl): chlorination of a saturated carbon; -148.2; -142.9